Relaxed molecules: computed positions (Å); atoms in the order of the SMILES, hydrogens last

{"atoms": ["C", "C", "O", "O", "C", "C", "C", "C", "C", "C", "C", "F", "F", "F", "H", "H", "H", "H", "H", "H", "H", "H", "H"],
 "positions": [[-1.975, -4.72, -1.725], [-2.309, -3.312, -1.35], [-3.396, -2.804, -1.375], [-1.178, -2.651, -0.963], [-1.315, -1.336, -0.59], [-0.234, -0.646, -0.218], [-0.311, 0.739, 0.181], [0.763, 1.462, 0.558], [0.631, 2.849, 0.95], [1.571, 3.718, 1.353], [3.035, 3.486, 1.505], [3.733, 4.339, 0.739], [3.439, 2.254, 1.183], [3.422, 3.707, 2.77], [-1.25, -4.716, -2.536], [-1.515, -5.222, -0.875], [-2.876, -5.238, -2.026], [-2.321, -0.944, -0.629], [0.732, -1.135, -0.216], [-1.291, 1.206, 0.172], [1.736, 0.995, 0.567], [-0.381, 3.239, 0.913], [1.288, 4.728, 1.612]]}

SMILES: CC(=O)O/C=C/C=C/C=C\C(F)(F)F


{"atoms": ["C", "C", "C", "C", "C", "O", "C", "C", "C", "N", "H", "H", "H", "H", "H", "H", "H", "H", "H", "H", "H"],
 "positions": [[0.373, 1.722, 1.014], [-0.201, 0.31, 1.043], [0.841, -0.696, 1.51], [-0.8, -0.102, -0.328], [-2.032, 0.738, -0.574], [-2.173, 1.507, -1.493], [0.168, 0.014, -1.458], [0.836, -1.012, -1.996], [0.67, -2.355, -1.533], [0.534, -3.44, -1.149], [-0.352, 2.454, 0.655], [0.685, 2.019, 2.015], [1.249, 1.771, 0.367], [-1.035, 0.291, 1.753], [1.695, -0.712, 0.832], [0.433, -1.704, 1.56], [1.208, -0.423, 2.5], [-1.138, -1.138, -0.228], [-2.822, 0.622, 0.19], [0.329, 1.002, -1.867], [1.53, -0.865, -2.811]]}

SMILES: CC(C)[C@@H](C=O)/C=C\C#N


{"atoms": ["C", "C", "C", "C", "C", "N", "O", "H", "H", "H", "H", "H", "H", "H", "H", "H"],
 "positions": [[-2.322, 1.855, 0.304], [-1.229, 0.923, 0.564], [-0.34, 0.143, 0.809], [0.77, -0.786, 1.025], [1.536, -1.027, -0.277], [0.683, -1.702, -1.217], [2.104, 0.185, -0.752], [-2.274, 2.234, -0.715], [-2.274, 2.704, 0.984], [-3.284, 1.365, 0.438], [1.458, -0.371, 1.761], [0.396, -1.737, 1.401], [2.392, -1.667, -0.073], [1.152, -1.792, -2.107], [-0.165, -1.167, -1.365], [1.397, 0.838, -0.781]]}

SMILES: CC#CC[C@@H](N)O


{"atoms": ["C", "C", "O", "C", "N", "C", "O", "C", "C", "O", "H", "H", "H", "H", "H", "H", "H", "H", "H"],
 "positions": [[-2.718, 2.12, 1.34], [-2.313, 0.677, 1.41], [-2.931, -0.16, 2.035], [-1.085, 0.246, 0.67], [-0.442, 1.087, -0.03], [0.726, 0.692, -0.748], [1.057, -0.685, -0.533], [2.133, -1.118, -1.227], [2.432, -2.553, -0.919], [2.752, -0.413, -1.979], [-1.911, 2.748, 1.715], [-2.883, 2.411, 0.304], [-3.618, 2.265, 1.927], [-0.814, -0.802, 0.78], [0.558, 0.864, -1.811], [1.559, 1.317, -0.431], [3.243, -2.893, -1.551], [2.712, -2.646, 0.128], [1.544, -3.16, -1.08]]}

SMILES: CC(=O)/C=N/COC(C)=O


{"atoms": ["C", "C", "O", "C", "C", "C", "C", "C", "C", "C", "F", "C", "C", "O", "C", "C", "O", "H", "H", "H", "H", "H", "H", "H", "H", "H", "H", "H", "H", "H"],
 "positions": [[-1.659, -2.751, 0.801], [-1.168, -3.004, -0.41], [-0.668, -2.117, -1.32], [-0.672, -0.766, -0.961], [0.192, -0.056, -1.943], [1.305, 0.638, -1.68], [1.938, 0.914, -0.378], [1.219, 1.247, 0.772], [1.871, 1.489, 1.975], [3.25, 1.404, 2.014], [3.885, 1.636, 3.175], [4.001, 1.102, 0.892], [3.335, 0.867, -0.302], [-2.024, -0.299, -1.125], [-2.601, 0.38, -0.117], [-4.024, 0.706, -0.45], [-2.042, 0.668, 0.912], [-1.991, -3.59, 1.391], [-1.737, -1.766, 1.233], [-1.109, -4.004, -0.81], [-0.368, -0.632, 0.073], [-0.119, -0.182, -2.973], [1.848, 1.019, -2.538], [0.142, 1.337, 0.739], [1.323, 1.75, 2.868], [5.077, 1.058, 0.961], [3.906, 0.631, -1.19], [-4.434, 1.357, 0.314], [-4.596, -0.219, -0.495], [-4.078, 1.179, -1.427]]}

SMILES: C=CO[C@@H](/C=C\c1ccc(F)cc1)OC(C)=O


{"atoms": ["C", "C", "C", "C", "C", "C", "O", "O", "C", "F", "F", "F", "H", "H", "H", "H", "H", "H", "H", "H", "H", "H", "H", "H", "H"],
 "positions": [[-0.37, 1.76, -1.392], [0.528, 0.567, -1.064], [1.659, 1.013, -0.139], [1.132, 0.045, -2.368], [-0.265, -0.595, -0.441], [-0.667, -0.45, 1.004], [-1.556, 0.601, 1.158], [-1.314, -1.704, 1.353], [-1.202, -2.066, 2.63], [-1.591, -1.091, 3.479], [-1.959, -3.124, 2.847], [0.054, -2.372, 2.977], [0.218, 2.538, -1.879], [-0.829, 2.177, -0.5], [-1.167, 1.462, -2.075], [1.277, 1.485, 0.767], [2.291, 1.742, -0.648], [2.288, 0.169, 0.15], [0.353, -0.334, -3.032], [1.66, 0.843, -2.889], [1.839, -0.764, -2.178], [-1.174, -0.778, -1.019], [0.341, -1.501, -0.496], [0.197, -0.342, 1.661], [-1.745, 0.711, 2.094]]}

SMILES: CC(C)(C)C[C@@H](O)OC(F)(F)F